Relaxed molecules: calculated positions (Å); atoms in the order of the SMILES, hydrogens last

## CC(=O)NCC(=O)OC(C)=O

20
CC(=O)NCC(=O)OC(C)=O
C -2.47 1.43 0.24
C -1.22 0.78 0.77
O -0.16 1.37 0.86
N -1.32 -0.52 1.14
C -0.13 -1.23 1.53
C 0.99 -1.16 0.51
O 2.15 -1.24 0.79
O 0.51 -1.09 -0.76
C 1.31 -0.63 -1.82
C 2.27 0.47 -1.48
O 1.10 -1.08 -2.90
H -3.35 0.81 0.37
H -2.61 2.38 0.76
H -2.33 1.65 -0.81
H -2.14 -1.04 0.87
H -0.37 -2.27 1.69
H 0.28 -0.82 2.45
H 1.84 1.14 -0.74
H 2.49 1.00 -2.40
H 3.18 0.04 -1.07

Bonds of each atom but hydrogen, with their lengths:
C1: C2 1.51, H12 1.08, H13 1.09, H14 1.08
C2: C1 1.51, O3 1.22, N4 1.36
O3: C2 1.22
N4: C2 1.36, C5 1.44, H15 1.01
C5: N4 1.44, C6 1.52, H16 1.08, H17 1.09
C6: C5 1.52, O7 1.20, O8 1.36
O7: C6 1.20
O8: C6 1.36, C9 1.41
C9: O8 1.41, C10 1.50, O11 1.19
C10: C9 1.50, H18 1.09, H19 1.08, H20 1.09
O11: C9 1.19

Double bonds: C2=O3, C6=O7, C9=O11

## SC/C=C/c1ccco1

17
SC/C=C/c1ccco1
S 2.10 -2.37 2.43
C 2.39 -1.04 1.23
C 1.15 -0.28 0.92
C 0.60 -0.26 -0.30
C -0.61 0.44 -0.65
C -1.29 0.56 -1.83
C -2.42 1.39 -1.57
C -2.35 1.71 -0.26
O -1.26 1.15 0.32
H 1.16 -3.00 1.72
H 3.13 -0.40 1.71
H 2.84 -1.44 0.32
H 0.67 0.25 1.73
H 1.07 -0.80 -1.12
H -1.00 0.11 -2.77
H -3.18 1.70 -2.27
H -2.97 2.30 0.39

Bonds of each atom but hydrogen, with their lengths:
S1: C2 1.81, H10 1.34
C2: S1 1.81, C3 1.49, H11 1.09, H12 1.09
C3: C2 1.49, C4 1.34, H13 1.08
C4: C3 1.34, C5 1.44, H14 1.09
C5: C4 1.44, C6 1.37, O9 1.37
C6: C5 1.37, C7 1.43, H15 1.08
C7: C6 1.43, C8 1.35, H16 1.08
C8: C7 1.35, O9 1.36, H17 1.07
O9: C5 1.37, C8 1.36

Double bond: C3=C4
Aromatic bonds: C5:C6, C5:O9, C6:C7, C7:C8, C8:O9

C3=C4 E: C2 and C5 on opposite sides